Computed electron affinities of radicals (gas phase, 298.15 K, machine-learned potential, ±0.5 kcal/mol):

radical: anion, electron affinity (kcal/mol)
- CC(=O)N[C](N)C(=O)NCCN: CC(=O)N[C-](N)C(=O)NCCN, 28.9
- CC(=O)N[C](N)C(=O)NCCO: CC(=O)N[C-](N)C(=O)NCCO, 37.4
- CC(=O)NC([NH])C(=O)NCCN: CC(=O)NC([NH-])C(=O)NCCN, 45.6
- [CH2]C(=O)NC(N)C(=O)NCCN: [CH2-]C(=O)NC(N)C(=O)NCCN, 48.6
- [CH2]C(=O)NC(N)C(=O)NCCO: [CH2-]C(=O)NC(N)C(=O)NCCO, 52.5
- CC(=O)NC([NH])C(=O)NCCO: CC(=O)NC([NH-])C(=O)NCCO, 52.7
- CC(=O)NC(N)C(=O)NCC[O]: CC(=O)NC(N)C(=O)NCC[O-], 60.2
- CC(=O)NC(N)C(=O)[N]CCN: CC(=O)NC(N)C(=O)[N-]CCN, 75.9
- CC(=O)[N]C(N)C(=O)NCCN: CC(=O)[N-]C(N)C(=O)NCCN, 79.1
- CC(=O)[N]C(N)C(=O)NCCO: CC(=O)[N-]C(N)C(=O)NCCO, 80.7
- CC(=O)NC(N)C(=O)[N]CCO: CC(=O)NC(N)C(=O)[N-]CCO, 85.4